# Reaction energies (computed, gas phase, 298.15 K, ±0.04 eV)

reaction: type; heat of reaction (eV); ΔG (eV)
CN(C)c1c[nH]c2cc(C3CC3)ccc12 + chlorine, ClCl = CN(C)c1c[nH]c2cc(C3(Cl)CC3)ccc12 + hydrogen chloride, Cl: chlorination of a saturated carbon; -1.268; -1.235
NCC1CCC(=O)C(c2ccccc2)C1 + methylamine, CN = CN=C1CCC(CN)CC1c1ccccc1 + water, O: imine formation with methylamine; 0.023; 0.083
CSC1CCCC(F)C1 + hydrogen peroxide, OO = CS(=O)C1CCCC(F)C1 + water, O: oxidation of the sulfur atom with hydrogen peroxide; -2.290; -2.217
CCN1c2ccccc2CCC1C + chlorine, ClCl = CCN1c2cc(Cl)ccc2CCC1C + hydrogen chloride, Cl: chlorination of the aromatic ring; -1.320; -1.302